Distorted molecules: calculated positions (Å) and forces (kJ/mol/Å, ±0.9); atoms in the order of the SMILES, hydrogens last

# NC=C=Cc1ccc(F)cc1

Energy above the relaxed shape: 216.9 kJ/mol

{"atoms": ["N", "C", "C", "C", "C", "C", "C", "C", "F", "C", "C", "H", "H", "H", "H", "H", "H", "H", "H"],
 "positions": [[0.7, -3.521, -1.311], [1.215, -2.768, -0.343], [0.547, -1.91, 0.478], [0.051, -0.917, 1.0], [-0.218, 0.339, 0.603], [0.155, 0.778, -0.716], [0.017, 2.068, -1.093], [-0.61, 3.058, -0.263], [-0.839, 4.287, -0.731], [-1.066, 2.639, 0.941], [-0.966, 1.326, 1.447], [-0.288, -3.656, -1.217], [1.084, -4.589, -1.288], [2.3, -2.882, -0.107], [-0.512, -1.234, 1.984], [0.712, 0.101, -1.296], [0.42, 2.447, -2.1], [-1.662, 3.349, 1.661], [-1.264, 0.916, 2.337]],
 "forces": [[15.3, -541.2, -196.9], [135.7, 279.3, 410.9], [413.6, -607.1, -500.8], [-402.0, -55.4, 675.8], [-213.0, 687.1, -159.1], [0.8, -32.9, 255.0], [7.0, 327.7, -190.4], [71.4, -218.1, -137.8], [21.6, -6.6, 19.2], [-260.9, 100.8, 395.8], [346.6, -142.2, -505.0], [-54.1, 33.0, -14.6], [-85.1, 334.1, -14.8], [-90.3, 3.3, -45.6], [100.6, 90.1, -111.6], [38.9, -70.1, -84.6], [-70.7, -74.3, 151.7], [124.0, -99.2, -168.4], [-99.2, -8.4, 221.3]]}

# CC#CC/C(=N\O)C(=O)O

Energy above the relaxed shape: 602.9 kJ/mol

{"atoms": ["C", "C", "C", "C", "C", "N", "O", "C", "O", "O", "H", "H", "H", "H", "H", "H", "H"],
 "positions": [[-1.398, 1.569, 2.696], [-0.407, 0.978, 1.762], [0.497, 0.517, 0.915], [1.433, -0.076, -0.091], [0.452, -0.738, -1.305], [-0.036, -0.209, -2.197], [0.444, 1.299, -2.149], [0.326, -2.186, -0.915], [0.488, -2.834, -0.108], [-0.377, -2.575, -2.077], [-0.87, 1.795, 3.736], [-2.071, 0.791, 2.977], [-1.828, 2.494, 2.286], [1.902, 0.774, -0.428], [1.764, -0.792, 0.408], [-0.126, 1.474, -3.0], [-0.631, -2.18, -2.774]],
 "forces": [[238.4, 36.4, 164.1], [497.5, -230.4, -467.4], [-564.4, 260.9, 458.6], [-748.2, 472.6, -354.9], [813.6, -298.3, 1288.3], [-324.7, 678.3, -744.0], [-287.2, -174.2, -317.7], [-601.3, 1167.5, -1789.6], [366.9, -1049.0, 1420.1], [196.9, -857.6, 774.1], [-84.3, -9.4, -213.4], [-101.9, -17.9, -15.3], [-9.8, -54.8, 28.2], [215.6, 102.9, -102.3], [420.1, -589.7, 326.5], [175.5, 30.4, 229.6], [-202.7, 532.4, -684.8]]}

# CN(C)CNC(=O)[C@H](N)CCl

Energy above the relaxed shape: 23.1 kJ/mol

{"atoms": ["C", "N", "C", "C", "N", "C", "O", "C", "N", "C", "Cl", "H", "H", "H", "H", "H", "H", "H", "H", "H", "H", "H", "H", "H", "H"],
 "positions": [[2.624, 1.334, -0.831], [1.302, 1.827, -1.169], [0.721, 2.564, -0.059], [0.432, 0.783, -1.651], [0.119, -0.268, -0.691], [-1.017, -0.268, 0.037], [-1.913, 0.553, -0.078], [-1.108, -1.391, 1.077], [-0.152, -2.507, 0.864], [-2.562, -1.821, 1.183], [-2.763, -3.003, 2.509], [3.046, 0.801, -1.683], [2.622, 0.661, 0.039], [3.273, 2.176, -0.599], [0.633, 1.955, 0.851], [-0.272, 2.912, -0.33], [1.353, 3.422, 0.166], [-0.517, 1.224, -1.946], [0.903, 0.319, -2.517], [0.78, -0.996, -0.468], [-0.819, -0.937, 2.028], [-0.064, -3.046, 1.616], [-0.516, -3.057, 0.06], [-3.204, -0.974, 1.391], [-2.893, -2.31, 0.269]],
 "forces": [[0.6, -1.2, -2.6], [-1.1, -0.3, 1.6], [1.7, 1.3, -1.0], [2.2, 2.5, -3.0], [2.4, -7.6, 2.6], [16.6, -17.4, -5.6], [1.7, -7.0, 5.6], [43.7, -59.5, 54.7], [-128.7, 316.5, -508.1], [-0.9, -3.0, -1.0], [-1.8, 3.1, -0.9], [0.3, 0.5, 0.7], [-0.3, 0.0, 0.9], [0.1, 0.1, 0.1], [-0.3, -0.6, 1.0], [-0.8, 0.5, -0.6], [-1.0, -0.8, -0.4], [0.7, -1.0, 0.5], [-0.6, 0.1, 1.1], [0.3, 0.8, 0.4], [-8.6, 8.4, -0.7], [19.0, -257.2, 357.0], [54.8, 22.4, 96.5], [0.2, -0.5, -0.4], [-0.2, -0.2, 1.2]]}

# O=C(O)[C@H](S)NCO

Energy above the relaxed shape: 984.3 kJ/mol

{"atoms": ["O", "C", "O", "C", "S", "N", "C", "O", "H", "H", "H", "H", "H", "H", "H"],
 "positions": [[0.193, -1.911, -0.866], [-0.501, -0.725, -1.244], [-1.17, -0.365, -2.221], [0.05, 0.511, -0.631], [1.085, 1.533, -1.88], [0.938, 0.103, 0.655], [-0.12, 0.179, 1.912], [-0.905, -0.615, 1.782], [-1.688, -1.378, -2.461], [-0.771, 1.296, -0.23], [1.891, 2.185, -0.986], [1.507, -0.397, 0.567], [-0.454, 1.208, 1.998], [0.598, 0.047, 2.57], [-0.612, -1.713, 1.363]],
 "forces": [[-529.2, 512.3, -257.6], [825.0, -372.2, 466.8], [-548.8, -564.8, -378.1], [232.5, 154.4, 465.3], [-27.4, -57.3, 59.3], [-2235.7, 2081.8, 118.8], [1387.0, 1094.9, -274.0], [-1455.7, -1755.5, -364.0], [184.4, 387.6, -2.1], [166.3, -208.6, -88.7], [-65.9, -59.6, -17.9], [1831.2, -1703.2, -292.4], [-36.7, 36.3, -34.8], [338.3, -46.8, 415.8], [-65.4, 500.8, 183.6]]}